# Computed conformers (isolated molecules, atoms numbered as in the SMILES, hydrogens last, from a machine-learned potential, ±0.4 kJ/mol)

## [N-]=[N+]=N/C=C\C1CCC1

conformer,shape,relative energy (kJ/mol)
1,N2-N3-C4-C5 180°; C4-C5-C6-C7 129°,0.00
2,N2-N3-C4-C5 180°; C4-C5-C6-C7 -132°,4.88
3,N2-N3-C4-C5 -180°; C4-C5-C6-C7 54°,7.28

18
[N-]=[N+]=N/C=C\C1CCC1 conformer 1, 0.00 kJ/mol
N 0.769 -3.279 -3.705
N 0.596 -2.539 -2.864
N 0.281 -1.798 -1.928
C 1.236 -0.806 -1.593
C 1.011 0.061 -0.603
C -0.202 0.112 0.248
C -0.025 0.124 1.788
C -1.208 1.112 1.873
C -0.949 1.464 0.393
H 2.148 -0.789 -2.176
H 1.790 0.789 -0.406
H -0.903 -0.670 -0.041
H -0.099 -0.827 2.311
H 0.912 0.611 2.060
H -1.152 1.913 2.605
H -2.153 0.584 1.993
H -0.250 2.296 0.304
H -1.801 1.640 -0.260

18
[N-]=[N+]=N/C=C\C1CCC1 conformer 2, 4.88 kJ/mol
N -1.245 3.341 3.547
N -0.916 2.626 2.731
N -0.454 1.942 1.812
C -1.116 0.709 1.584
C -0.720 -0.118 0.615
C 0.411 0.123 -0.320
C 0.026 -0.141 -1.804
C 0.596 -1.569 -1.669
C 1.375 -1.094 -0.424
H -1.953 0.477 2.231
H -1.279 -1.040 0.506
H 0.873 1.084 -0.107
H -1.024 -0.030 -2.068
H 0.629 0.469 -2.474
H 1.171 -1.963 -2.504
H -0.179 -2.289 -1.409
H 1.424 -1.760 0.435
H 2.381 -0.769 -0.682

18
[N-]=[N+]=N/C=C\C1CCC1 conformer 3, 7.28 kJ/mol
N 3.480 -2.537 0.695
N 2.514 -1.988 0.466
N 1.526 -1.273 0.269
C 0.411 -1.929 -0.310
C -0.726 -1.283 -0.584
C -1.017 0.162 -0.346
C -0.076 1.266 -0.899
C -0.402 2.102 0.357
C -0.822 0.793 1.059
H 0.526 -2.984 -0.521
H -1.505 -1.892 -1.024
H -2.032 0.377 -0.681
H -0.316 1.681 -1.876
H 0.958 0.929 -0.888
H 0.402 2.681 0.804
H -1.259 2.751 0.187
H -1.685 0.811 1.721
H 0.022 0.334 1.570

## C#CCNCCc1ccccc1

conformer,shape,relative energy (kJ/mol)
1,C2-C3-N4-C5 59°; C3-N4-C5-C6 -180°; N4-C5-C6-C7 62°; C5-C6-C7-C8 76°,0.00
2,C2-C3-N4-C5 -62°; C3-N4-C5-C6 176°; N4-C5-C6-C7 -63°; C5-C6-C7-C8 -78°,0.04
3,C2-C3-N4-C5 -60°; C3-N4-C5-C6 -180°; N4-C5-C6-C7 -180°; C5-C6-C7-C8 -93°,4.00
4,C2-C3-N4-C5 -175°; C3-N4-C5-C6 176°; N4-C5-C6-C7 -64°; C5-C6-C7-C8 -81°,4.77
5,C2-C3-N4-C5 -68°; C3-N4-C5-C6 -177°; N4-C5-C6-C7 63°; C5-C6-C7-C8 -100°,4.92

## CC#C/N=C/C=C/c1ccc(Cl)cc1

conformer,shape,relative energy (kJ/mol)
1,N4-C5-C6-C7 180°; C6-C7-C8-C9 -2°,0.00
2,N4-C5-C6-C7 1°; C6-C7-C8-C9 -1°,10.56

## CC#C/N=C/C=C\c1ccc(Cl)cc1

conformer,shape,relative energy (kJ/mol)
1,N4-C5-C6-C7 -175°; C6-C7-C8-C9 41°,0.00
2,N4-C5-C6-C7 180°; C6-C7-C8-C9 -90°,7.43
3,N4-C5-C6-C7 -3°; C6-C7-C8-C9 -178°,16.18
4,N4-C5-C6-C7 16°; C6-C7-C8-C9 166°,16.49

## CC#C/N=C\C=C\c1ccc(Cl)cc1

conformer,shape,relative energy (kJ/mol)
1,N4-C5-C6-C7 180°; C6-C7-C8-C9 -179°,0.00
2,N4-C5-C6-C7 -180°; C6-C7-C8-C9 0°,0.00
3,N4-C5-C6-C7 0°; C6-C7-C8-C9 178°,13.72
4,N4-C5-C6-C7 -6°; C6-C7-C8-C9 167°,14.14

## F[C@]1(S)CN[C@H](S)[C@H]2C[C@H]21

conformer,shape,relative energy (kJ/mol)
1,F1-C2-S3-H11 -61°; N5-C6-S7-H16 -82°,0.00
2,F1-C2-S3-H11 78°; N5-C6-S7-H16 -83°,0.61
3,F1-C2-S3-H11 -60°; N5-C6-S7-H16 73°,1.72
4,F1-C2-S3-H11 78°; N5-C6-S7-H16 72°,2.52
5,F1-C2-S3-H11 77°; N5-C6-S7-H16 55°,3.77